# Computed conformers (isolated molecules, atoms numbered as in the SMILES, hydrogens last, machine-learned potential, ±0.4 kJ/mol)

## Fc1ccc(-c2nccc(S)n2)cc1

| conformer | shape | ΔE (kJ/mol) |
| --- | --- | --- |
| 1 | C4-C5-C6-N7 0°; C9-C10-S11-H19 180° | 0.0 |
| 2 | C4-C5-C6-N7 178°; C9-C10-S11-H19 0° | 3.2 |

## CC(C)(C)C/C=C/c1cccc(C=O)c1

| conformer | shape | ΔE (kJ/mol) |
| --- | --- | --- |
| 1 | C1-C2-C5-C6 177°; C2-C5-C6-C7 112°; C6-C7-C8-C9 169°; C11-C12-C13-O14 -180° | 0.0 |
| 2 | C1-C2-C5-C6 -59°; C2-C5-C6-C7 -112°; C6-C7-C8-C9 -168°; C11-C12-C13-O14 1° | 0.2 |
| 3 | C1-C2-C5-C6 -177°; C2-C5-C6-C7 -112°; C6-C7-C8-C9 12°; C11-C12-C13-O14 0° | 0.6 |
| 4 | C1-C2-C5-C6 179°; C2-C5-C6-C7 113°; C6-C7-C8-C9 10°; C11-C12-C13-O14 -1° | 0.6 |

## CCO[C@@]1(C#CO)O[C@@]2(C)CO[C@@H]2[C@H]1S(C)(=O)=O

| conformer | shape | ΔE (kJ/mol) |
| --- | --- | --- |
| 1 | C1-C2-O3-C4 -179°; C2-O3-C4-C5 -55°; C13-C14-S15-C16 39° | 0.0 |
| 2 | C1-C2-O3-C4 -179°; C2-O3-C4-C5 -56°; C13-C14-S15-C16 -80° | 4.1 |
| 3 | C1-C2-O3-C4 180°; C2-O3-C4-C5 -54°; C13-C14-S15-C16 38° | 4.3 |
| 4 | C1-C2-O3-C4 177°; C2-O3-C4-C5 -62°; C13-C14-S15-C16 156° | 4.5 |
| 5 | C1-C2-O3-C4 -113°; C2-O3-C4-C5 -59°; C13-C14-S15-C16 39° | 6.3 |